# Computed proton affinities (gas phase, 298.15 K, ±2 kJ/mol)

## OB(O)OC[SiH3]

ion formed,atom,proton affinity (kJ/mol)
OB(O)[OH+]C[SiH3],O,791.7
OB([OH2+])OC[SiH3],O,760.5

## CC(=O)NCOC(=O)O

ion formed,atom,proton affinity (kJ/mol)
CC(=[OH+])NCOC(=O)O,O,901.8

## NC(=O)CNCC(N)=O

ion formed,atom,proton affinity (kJ/mol)
NC(=O)CNCC(N)=[OH+],O,959.6
NC(=O)C[NH2+]CC(N)=O,N,956.8

## CN(C)N(C#N)C(=O)O

ion formed,atom,proton affinity (kJ/mol)
C[NH+](C)N(C#N)C(=O)O,N,849.6
CN(C)N(C#N)C(O)=[OH+],O,809.9
CN(C)N(C#[NH+])C(=O)O,N,804.1

## O=C(O)NC(F)F

ion formed,atom,proton affinity (kJ/mol)
OC(=[OH+])NC(F)F,O,786.5
O=C([OH2+])NC(F)F,O,672.5

## C#Cc1cnsn1

ion formed,atom,proton affinity (kJ/mol)
C#Cc1cns[nH+]1,N,828.6
C#Cc1c[nH+]sn1,N,819.6

## CC(=O)NCC=CCO

ion formed,atom,proton affinity (kJ/mol)
CC(=[OH+])NCC=CCO,O,918.2

## CC(C)(C)CC1CCO1

ion formed,atom,proton affinity (kJ/mol)
CC(C)(C)CC1CC[OH+]1,O,854.7